# Bond lengths and angles, calculated (isolated molecules, atoms numbered as in the SMILES, hydrogens last)

## C[C@@H]1[C@H](C[C@@H]2CNCSC2)N[C@@H]2[C@@H](OC(F)(F)F)N[C@]12O

bond: length (Å)
C1-C2: 1.520
C2-C3: 1.545
C3-C4: 1.518
C4-C5: 1.531
C5-C6: 1.532
C6-N7: 1.458
N7-C8: 1.439
C8-S9: 1.825
S9-C10: 1.808
C3-N11: 1.474
N11-C12: 1.445
C12-C13: 1.541
C13-O14: 1.462
O14-C15: 1.337
C15-F16: 1.337
C15-F17: 1.341
C15-F18: 1.321
C13-N19: 1.423
N19-C20: 1.465
C20-O21: 1.399
C20-C2: 1.538
C10-C5: 1.526
C20-C12: 1.553
C1-H22: 1.088
C1-H23: 1.089
C1-H24: 1.090
C2-H25: 1.090
C3-H26: 1.099
C4-H27: 1.095
C4-H28: 1.092
C5-H29: 1.095
C6-H30: 1.095
C6-H31: 1.090
N7-H32: 1.013
C8-H33: 1.087
C8-H34: 1.091
C10-H35: 1.094
C10-H36: 1.090
N11-H37: 1.010
C12-H38: 1.091
C13-H39: 1.088
N19-H40: 1.008
O21-H41: 0.962

angle: value (degrees)
C1-C2-C3: 114.6
C1-C2-C20: 113.0
C3-C2-C20: 101.8
C2-C3-C4: 115.7
C2-C3-N11: 103.0
C4-C3-N11: 111.5
C3-C4-C5: 114.6
C4-C5-C6: 111.4
C4-C5-C10: 109.4
C6-C5-C10: 110.6
C5-C6-N7: 116.0
C6-N7-C8: 113.1
N7-C8-S9: 115.0
C8-S9-C10: 95.7

## C[C@@H]1[C@H](CCCc2nnc3c(n2)[C@@H]2CCC[C@H]32)C[C@@H]1NO

bond: length (Å)
C1-C2: 1.517
C2-C3: 1.558
C3-C4: 1.513
C4-C5: 1.523
C5-C6: 1.531
C6-C7: 1.498
C7:N8: 1.334
N8:N9: 1.361
N9:C10: 1.306
C10:C11: 1.394
C11:N12: 1.305
C11-C13: 1.515
C13-C14: 1.530
C14-C15: 1.532
C15-C16: 1.531
C16-C17: 1.528
C3-C18: 1.548
C18-C19: 1.537
C19-N20: 1.448
N20-O21: 1.442
C19-C2: 1.548
N12:C7: 1.371
C17-C13: 1.601
C17-C10: 1.518
C1-H22: 1.090
C1-H23: 1.090
C1-H24: 1.089
C2-H25: 1.089
C3-H26: 1.093
C4-H27: 1.094
C4-H28: 1.093
C5-H29: 1.092
C5-H30: 1.092
C6-H31: 1.091
C6-H32: 1.088
C13-H33: 1.088
C14-H34: 1.091
C14-H35: 1.089
C15-H36: 1.092
C15-H37: 1.088
C16-H38: 1.091
C16-H39: 1.089
C17-H40: 1.087
C18-H41: 1.092
C18-H42: 1.088
C19-H43: 1.094
N20-H44: 1.016
O21-H45: 0.959

angle: value (degrees)
C1-C2-C3: 114.7
C1-C2-C19: 113.9
C3-C2-C19: 87.3
C2-C3-C4: 120.0
C2-C3-C18: 88.6
C4-C3-C18: 118.1
C3-C4-C5: 112.1
C4-C5-C6: 112.7
C5-C6-C7: 111.0
C6-C7-N8: 116.5
C6-C7-N12: 116.0
N8-C7-N12: 127.5
C7-N8-N9: 120.8
N8-N9-C10: 113.2

## C[C@@H]1[C@@H](CCO)CN[C@@H]1[C@H](C)[C@@H]1CCSO1

bond: length (Å)
C1-C2: 1.523
C2-C3: 1.552
C3-C4: 1.522
C4-C5: 1.517
C5-O6: 1.420
C3-C7: 1.534
C7-N8: 1.460
N8-C9: 1.463
C9-C10: 1.527
C10-C11: 1.526
C10-C12: 1.523
C12-C13: 1.523
C13-C14: 1.534
C14-S15: 1.826
S15-O16: 1.672
C9-C2: 1.544
O16-C12: 1.434
C1-H17: 1.090
C1-H18: 1.091
C1-H19: 1.090
C2-H20: 1.092
C3-H21: 1.093
C4-H22: 1.095
C4-H23: 1.093
C5-H24: 1.095
C5-H25: 1.089
O6-H26: 0.959
C7-H27: 1.101
C7-H28: 1.089
N8-H29: 1.013
C9-H30: 1.101
C10-H31: 1.093
C11-H32: 1.090
C11-H33: 1.089
C11-H34: 1.089
C12-H35: 1.096
C13-H36: 1.087
C13-H37: 1.089
C14-H38: 1.087
C14-H39: 1.086

angle: value (degrees)
C1-C2-C3: 110.8
C1-C2-C9: 114.3
C3-C2-C9: 103.5
C2-C3-C4: 113.3
C2-C3-C7: 104.5
C4-C3-C7: 113.3
C3-C4-C5: 112.7
C4-C5-O6: 112.8
C3-C7-N8: 103.5
C7-N8-C9: 103.6
N8-C9-C10: 113.4
N8-C9-C2: 102.2
C10-C9-C2: 116.1
C9-C10-C11: 109.7

## C[C@@H]1[C@@H](CCO)CN[C@H]1[C@@H](C)[C@@H]1CCSO1

bond: length (Å)
C1-C2: 1.520
C2-C3: 1.550
C3-C4: 1.534
C4-C5: 1.524
C5-O6: 1.416
C3-C7: 1.533
C7-N8: 1.467
N8-C9: 1.469
C9-C10: 1.532
C10-C11: 1.530
C10-C12: 1.525
C12-C13: 1.526
C13-C14: 1.532
C14-S15: 1.823
S15-O16: 1.673
C9-C2: 1.540
O16-C12: 1.437
C1-H17: 1.090
C1-H18: 1.091
C1-H19: 1.092
C2-H20: 1.087
C3-H21: 1.092
C4-H22: 1.095
C4-H23: 1.093
C5-H24: 1.096
C5-H25: 1.089
O6-H26: 0.972
C7-H27: 1.097
C7-H28: 1.089
N8-H29: 1.012
C9-H30: 1.103
C10-H31: 1.095
C11-H32: 1.091
C11-H33: 1.088
C11-H34: 1.091
C12-H35: 1.096
C13-H36: 1.088
C13-H37: 1.090
C14-H38: 1.086
C14-H39: 1.087

angle: value (degrees)
C1-C2-C3: 113.5
C1-C2-C9: 112.0
C3-C2-C9: 104.9
C2-C3-C4: 113.6
C2-C3-C7: 103.7
C4-C3-C7: 114.2
C3-C4-C5: 117.3
C4-C5-O6: 114.1
C3-C7-N8: 103.0
C7-N8-C9: 104.0
N8-C9-C10: 112.5
N8-C9-C2: 103.4
C10-C9-C2: 117.8
C9-C10-C11: 109.1